# Bonds broken and formed, calculated (gas phase, 298.15 K, bond dissociation enthalpies in kJ/mol, ±3 kJ/mol)

CC(=O)CC1CCC=CC1c1ccc(C)cc1 + C (methane) -> CCC1CCC=CC1c1ccc(C)cc1 + CC=O (acetaldehyde)
Broken: C-C in CC(=O)CC1CCC=CC1c1ccc(C)cc1 353.5, C-H in C (methane) 438.0
Formed: C-C in CCC1CCC=CC1c1ccc(C)cc1 373.0, C-H in CC=O (acetaldehyde) 372.9
ΔH = 791.5 - 745.9 = 45.6 kJ/mol

COC(=O)N1CCC(c2ccccc2)CC1=O + OO (hydrogen peroxide) -> Oc1ccccc1 (phenol) + COC(=O)N1CCC(O)CC1=O
Broken: C-C in COC(=O)N1CCC(c2ccccc2)CC1=O 419.8, O-O in OO (hydrogen peroxide) 209.5
Formed: C-O in Oc1ccccc1 (phenol) 465.9, C-O in COC(=O)N1CCC(O)CC1=O 394.6
ΔH = 629.3 - 860.5 = -231.2 kJ/mol

COC(=O)CNCOC(C)=O + ClCl (chlorine) -> COC(=O)C(Cl)NCOC(C)=O + Cl (hydrogen chloride)
Broken: C-H in COC(=O)CNCOC(C)=O 341.9, Cl-Cl in ClCl (chlorine) 242.0
Formed: C-Cl in COC(=O)C(Cl)NCOC(C)=O 278.5, H-Cl in Cl (hydrogen chloride) 431.1
ΔH = 583.9 - 709.6 = -125.7 kJ/mol